Proton affinities (calculated, isolated molecules, 298.15 K, ±0.5 kcal/mol):

N#CCOC(=O)c1cccc(N)c1

| ion formed | atom | proton affinity (kcal/mol) |
| --- | --- | --- |
| N#CCOC(=O)c1cccc([NH3+])c1 | N | 204.4 |
| N#CCOC(=[OH+])c1cccc(N)c1 | O | 196.8 |

Cc1ccc(CC(O)(Br)C#N)cc1

| ion formed | atom | proton affinity (kcal/mol) |
| --- | --- | --- |
| Cc1ccc(CC(O)(Br)C#[NH+])cc1 | N | 188.3 |
| Cc1ccc(CC([OH2+])(Br)C#N)cc1 | O | 176.2 |

CN(C)C1=CC(=O)C=CC1=O

| ion formed | atom | proton affinity (kcal/mol) |
| --- | --- | --- |
| CN(C)C1=CC(=[OH+])C=CC1=O | O | 221.6 |
| C[NH+](C)C1=CC(=O)C=CC1=O | N | 215.1 |
| CN(C)C1=CC(=O)C=CC1=[OH+] | O | 199.5 |

C#CCc1cccc(P(C)(C)=O)c1

| ion formed | atom | proton affinity (kcal/mol) |
| --- | --- | --- |
| C#CCc1cccc(P(C)(C)=[OH+])c1 | O | 224.7 |

CC(=O)ON1CCC(Br)CC1

| ion formed | atom | proton affinity (kcal/mol) |
| --- | --- | --- |
| CC(=O)O[NH+]1CCC(Br)CC1 | N | 223.0 |
| CC(=O)[OH+]N1CCC(Br)CC1 | O | 184.1 |

N#Cc1cccc2ccc(C(N)=O)cc12

| ion formed | atom | proton affinity (kcal/mol) |
| --- | --- | --- |
| N#Cc1cccc2ccc(C(N)=[OH+])cc12 | O | 211.0 |
| [NH+]#Cc1cccc2ccc(C(N)=O)cc12 | N | 196.6 |

CSC=C=CC1CC1

| ion formed | atom | proton affinity (kcal/mol) |
| --- | --- | --- |
| C[SH+]C=C=CC1CC1 | S | 200.8 |

NCCOC(=O)NCF

| ion formed | atom | proton affinity (kcal/mol) |
| --- | --- | --- |
| [NH3+]CCOC(=O)NCF | N | 227.0 |

CCNC(=O)c1cccc(C2CC2)c1

| ion formed | atom | proton affinity (kcal/mol) |
| --- | --- | --- |
| CCNC(=[OH+])c1cccc(C2CC2)c1 | O | 221.5 |

NS(=O)(=O)c1nnsn1

| ion formed | atom | proton affinity (kcal/mol) |
| --- | --- | --- |
| NS(=O)(=O)c1nsn[nH+]1 | N | 195.0 |
| NS(=O)(=O)c1nns[nH+]1 | N | 184.1 |
| NS(=O)(=O)c1n[nH+]sn1 | N | 183.0 |
| NS(=O)(=[OH+])c1nnsn1 | O | 181.2 |